Electron affinities of radicals, computed (isolated molecules, 298.15 K, ±0.5 kcal/mol):

radical,anion,electron affinity (kcal/mol)
N=C([O])Cc1cccs1,N=C([O-])Cc1cccs1,72.0
C=CC=CC=CC([O])=O,C=CC=CC=CC(=O)[O-],81.5